# Geometry and vibrations (computed, isolated molecules, Å, at the energy minimum)

## N[N@]1C[C@H]1c1ccc(Cl)cc1, C8H9ClN2

20
N[N@]1C[C@H]1c1ccc(Cl)cc1
N -2.53 0.62 -2.15
N -1.30 0.96 -1.44
C -0.15 0.56 -2.25
C -0.58 -0.28 -1.11
C 0.16 -0.31 0.18
C 0.54 0.86 0.82
C 1.25 0.82 2.01
C 1.60 -0.41 2.55
Cl 2.49 -0.47 4.04
C 1.23 -1.59 1.93
C 0.52 -1.54 0.74
H -3.24 0.59 -1.43
H -2.75 1.45 -2.69
H 0.72 1.19 -2.14
H -0.37 0.19 -3.24
H -1.10 -1.19 -1.37
H 0.25 1.82 0.40
H 1.54 1.73 2.52
H 1.51 -2.54 2.37
H 0.23 -2.46 0.25

Harmonic vibrations (cm^-1): 44, 72, 131, 168, 209, 273, 299, 355, 414, 415, 466, 475, 540, 639, 669, 722, 791, 807, 842, 860, 879, 951, 963, 985, 1004, 1035, 1095, 1107, 1119, 1122, 1134, 1175, 1194, 1233, 1255, 1308, 1327, 1340, 1408, 1445, 1489, 1535, 1621, 1651, 1656, 3131, 3165, 3180, 3196, 3212, 3214, 3234, 3453, 3536
Zero-point energy: 4.311 eV
Entropy at 298.15 K (vibrations below 60 cm^-1 counted as 60): 414.5 J/(mol K)
Rotational constants (GHz): 3.548, 0.401, 0.381

## N[N@]1C[C@H]1c1ccncc1, C7H9N3

19
N[N@]1C[C@H]1c1ccncc1
N -2.49 1.50 -1.22
N -1.06 1.27 -1.02
C -0.59 0.29 -2.01
C -0.86 -0.13 -0.61
C 0.24 -0.40 0.35
C 0.27 -1.59 1.07
C 1.33 -1.82 1.94
N 2.33 -0.96 2.14
C 2.29 0.18 1.45
C 1.28 0.51 0.55
H -2.81 1.87 -0.33
H -2.53 2.28 -1.86
H -1.31 -0.01 -2.76
H 0.43 0.43 -2.33
H -1.77 -0.70 -0.47
H -0.51 -2.33 0.95
H 1.38 -2.74 2.51
H 3.10 0.88 1.62
H 1.28 1.46 0.03

Harmonic vibrations (cm^-1): 49, 107, 158, 193, 280, 333, 385, 408, 462, 560, 592, 676, 751, 785, 800, 858, 879, 889, 955, 980, 1004, 1005, 1008, 1089, 1095, 1102, 1116, 1133, 1175, 1230, 1242, 1252, 1274, 1336, 1359, 1419, 1448, 1488, 1535, 1609, 1652, 1656, 3132, 3166, 3170, 3173, 3190, 3205, 3236, 3454, 3537
Zero-point energy: 4.252 eV
Entropy at 298.15 K (vibrations below 60 cm^-1 counted as 60): 383.6 J/(mol K)
Rotational constants (GHz): 3.850, 0.765, 0.705

## Nc1ccc([C@H]2C[N@@]2B(O)O)cc1, C8H11BN2O2

24
Nc1ccc([C@H]2C[N@@]2B(O)O)cc1
N 0.33 -1.17 -3.81
C 0.16 -0.99 -2.44
C -0.66 -1.84 -1.71
C -0.78 -1.69 -0.33
C -0.09 -0.69 0.35
C -0.25 -0.56 1.83
C 0.87 -0.06 2.69
N -0.29 0.74 2.45
B -0.41 2.04 1.88
O 0.48 3.01 2.26
O -1.41 2.38 1.01
C 0.72 0.17 -0.39
C 0.85 0.02 -1.76
H 0.60 -0.33 -4.31
H -0.44 -1.63 -4.27
H -1.20 -2.63 -2.21
H -1.42 -2.36 0.22
H -0.91 -1.29 2.26
H 0.99 -0.47 3.69
H 1.79 0.22 2.19
H 0.26 3.86 1.87
H -1.94 1.62 0.76
H 1.27 0.96 0.10
H 1.49 0.69 -2.32

Harmonic vibrations (cm^-1): 37, 51, 71, 115, 151, 199, 262, 275, 319, 392, 403, 416, 428, 458, 486, 529, 540, 594, 628, 649, 674, 677, 733, 751, 831, 842, 850, 941, 954, 973, 975, 996, 1031, 1036, 1046, 1096, 1101, 1130, 1147, 1166, 1200, 1235, 1276, 1309, 1325, 1359, 1409, 1417, 1475, 1503, 1531, 1566, 1634, 1658, 1677, 3107, 3128, 3164, 3168, 3181, 3185, 3197, 3567, 3669, 3879, 3884
Zero-point energy: 5.248 eV
Entropy at 298.15 K (vibrations below 60 cm^-1 counted as 60): 455.8 J/(mol K)
Rotational constants (GHz): 1.607, 0.469, 0.419

## Nc1ccc([C@H]2C[N@@]2Cl)cc1, C8H9ClN2

20
Nc1ccc([C@H]2C[N@@]2Cl)cc1
N 1.69 0.72 -3.06
C 1.00 0.36 -1.90
C -0.31 -0.13 -1.98
C -0.97 -0.54 -0.83
C -0.36 -0.47 0.42
C -1.12 -0.91 1.61
C -0.80 -0.48 2.98
N -2.04 0.01 2.36
Cl -1.89 1.68 1.87
C 0.95 0.01 0.49
C 1.62 0.42 -0.66
H 1.10 0.99 -3.83
H 2.43 1.38 -2.91
H -0.80 -0.19 -2.94
H -1.99 -0.91 -0.91
H -1.62 -1.87 1.50
H -0.96 -1.14 3.82
H -0.01 0.25 3.11
H 1.45 0.06 1.44
H 2.64 0.78 -0.58

Harmonic vibrations (cm^-1): 22, 63, 154, 178, 288, 302, 332, 380, 388, 415, 484, 502, 574, 605, 612, 651, 701, 748, 803, 828, 840, 850, 924, 954, 971, 996, 1034, 1082, 1097, 1122, 1148, 1164, 1199, 1208, 1268, 1310, 1334, 1357, 1412, 1470, 1498, 1567, 1632, 1658, 1676, 3139, 3149, 3171, 3174, 3187, 3196, 3235, 3571, 3674
Zero-point energy: 4.296 eV
Entropy at 298.15 K (vibrations below 60 cm^-1 counted as 60): 411.1 J/(mol K)
Rotational constants (GHz): 2.142, 0.548, 0.529